## Heats of reaction (computed, isolated molecules, 298.15 K, from a machine-learned potential, ±0.7 kcal/mol)

{"reaction": "C#Cc1cccc(OC)n1 + O[N+](=O)[O-] ⇌ C#Cc1ccc([N+](=O)[O-])c(OC)n1 + O", "type": "nitration of the aromatic ring with nitric acid", "heat_of_reaction_kcal_per_mol": -23.2, "delta_g_kcal_per_mol": -22.0}
{"reaction": "C#Cc1cccc(OC)n1 + ClCl ⇌ C#Cc1cccc(OCCl)n1 + Cl", "type": "chlorination of a saturated carbon", "heat_of_reaction_kcal_per_mol": -29.2, "delta_g_kcal_per_mol": -28.6}
{"reaction": "C#Cc1cccc(OC)n1 + O[N+](=O)[O-] ⇌ C#Cc1nc(OC)ccc1[N+](=O)[O-] + O", "type": "nitration of the aromatic ring with nitric acid", "heat_of_reaction_kcal_per_mol": -24.6, "delta_g_kcal_per_mol": -23.3}
{"reaction": "C#Cc1cccc(OC)n1 + ClCl ⇌ C#Cc1nc(OC)ccc1Cl + Cl", "type": "chlorination of the aromatic ring", "heat_of_reaction_kcal_per_mol": -27.1, "delta_g_kcal_per_mol": -26.6}
{"reaction": "C#Cc1cccc(OC)n1 + [H][H] ⇌ C=Cc1cccc(OC)n1", "type": "hydrogenation of the C#C bond to C=C", "heat_of_reaction_kcal_per_mol": -44.2, "delta_g_kcal_per_mol": -35.2}
{"reaction": "C#Cc1cccc(OC)n1 + ClCl ⇌ C#Cc1cc(Cl)cc(OC)n1 + Cl", "type": "chlorination of the aromatic ring", "heat_of_reaction_kcal_per_mol": -28.8, "delta_g_kcal_per_mol": -28.4}